## Vibrations (computed, isolated molecules, harmonic)

### CN(C)CN1CCC[C@H]2SCCCN[C@H]21, C11H23N3S

Vibrational wavenumbers, cm⁻¹: 37, 59, 78, 98, 127, 168, 190, 228, 245, 249, 252, 283, 308, 316, 328, 346, 371, 386, 407, 461, 490, 526, 552, 577, 640, 675, 713, 748, 780, 852, 880, 887, 904, 917, 927, 942, 987, 1002, 1041, 1057, 1068, 1068, 1078, 1088, 1116, 1127, 1140, 1161, 1168, 1174, 1195, 1208, 1218, 1229, 1249, 1260, 1280, 1292, 1307, 1318, 1324, 1332, 1336, 1351, 1365, 1380, 1383, 1393, 1400, 1429, 1435, 1439, 1468, 1470, 1485, 1489, 1492, 1496, 1497, 1500, 1510, 1511, 1514, 1521, 1524, 2921, 2926, 2931, 2938, 3014, 3015, 3027, 3029, 3038, 3048, 3063, 3068, 3074, 3074, 3083, 3086, 3091, 3093, 3099, 3112, 3123, 3140, 3541
Zero-point energy: 216.4 kcal/mol
Entropy at 298.15 K (vibrations below 60 cm^-1 counted as 60): 513.5 J/(mol K)
Rotational constants (GHz): 0.794, 0.380, 0.317

### CN(C)CN1CCC[C@H]2SCCCN[C@@H]21, C11H23N3S

Vibrational wavenumbers, cm⁻¹: 53, 59, 84, 118, 122, 165, 210, 224, 249, 255, 262, 292, 297, 315, 342, 369, 390, 407, 421, 450, 487, 503, 538, 581, 594, 697, 745, 784, 822, 861, 874, 885, 896, 933, 946, 972, 993, 1025, 1030, 1057, 1067, 1082, 1082, 1107, 1126, 1127, 1137, 1164, 1171, 1193, 1198, 1210, 1221, 1227, 1249, 1265, 1279, 1300, 1311, 1316, 1325, 1329, 1348, 1366, 1375, 1382, 1383, 1390, 1404, 1420, 1435, 1440, 1457, 1473, 1485, 1487, 1491, 1494, 1494, 1498, 1505, 1510, 1512, 1521, 1563, 2818, 2914, 2933, 2941, 2947, 2975, 3002, 3024, 3026, 3039, 3048, 3061, 3064, 3076, 3077, 3079, 3088, 3090, 3094, 3120, 3126, 3150, 3481
Zero-point energy: 216.4 kcal/mol
Entropy at 298.15 K (vibrations below 60 cm^-1 counted as 60): 509.4 J/(mol K)
Rotational constants (GHz): 0.751, 0.412, 0.293

### CC(=O)O[C@H](C[S@@](C)=O)[C@H]1CO1, C7H12O4S

Vibrational wavenumbers, cm⁻¹: 37, 43, 58, 84, 97, 110, 145, 170, 200, 204, 278, 307, 341, 347, 382, 429, 487, 552, 611, 652, 688, 749, 801, 873, 889, 923, 952, 960, 985, 1005, 1060, 1067, 1075, 1096, 1106, 1152, 1162, 1171, 1236, 1257, 1286, 1291, 1330, 1345, 1372, 1413, 1444, 1455, 1466, 1474, 1480, 1487, 1543, 1790, 3056, 3062, 3067, 3106, 3124, 3129, 3135, 3143, 3159, 3172, 3183, 3240
Zero-point energy: 119.4 kcal/mol
Entropy at 298.15 K (vibrations below 60 cm^-1 counted as 60): 493.9 J/(mol K)
Rotational constants (GHz): 0.983, 0.665, 0.445

### CC(=O)O[C@H](C[S@@](C)=O)[C@@H]1CO1, C7H12O4S

Vibrational wavenumbers, cm⁻¹: 40, 54, 58, 64, 91, 118, 142, 177, 211, 220, 255, 311, 333, 352, 374, 381, 517, 590, 621, 646, 697, 730, 824, 870, 892, 929, 940, 952, 977, 1008, 1036, 1074, 1078, 1095, 1116, 1144, 1162, 1185, 1240, 1271, 1280, 1286, 1324, 1335, 1368, 1412, 1441, 1457, 1473, 1476, 1480, 1487, 1536, 1798, 3044, 3056, 3067, 3080, 3115, 3129, 3143, 3152, 3159, 3181, 3184, 3214
Zero-point energy: 119.3 kcal/mol
Entropy at 298.15 K (vibrations below 60 cm^-1 counted as 60): 495.9 J/(mol K)
Rotational constants (GHz): 0.801, 0.757, 0.474

### NS(=O)(=O)c1ccc(/N=C/c2n[nH]nc2F)nn1, C7H6FN7O2S

Vibrational wavenumbers, cm⁻¹: 23, 34, 45, 53, 92, 120, 140, 174, 222, 254, 291, 311, 351, 365, 369, 384, 434, 442, 473, 524, 531, 552, 578, 590, 644, 658, 707, 712, 743, 748, 789, 826, 871, 892, 901, 984, 1002, 1011, 1056, 1103, 1108, 1167, 1179, 1206, 1221, 1223, 1262, 1301, 1328, 1360, 1402, 1428, 1439, 1485, 1561, 1589, 1599, 1602, 1614, 1689, 3107, 3215, 3228, 3527, 3640, 3675
Zero-point energy: 98.9 kcal/mol
Entropy at 298.15 K (vibrations below 60 cm^-1 counted as 60): 526.5 J/(mol K)
Rotational constants (GHz): 1.479, 0.129, 0.122

### NS(=O)(=O)c1ccc(/N=C\c2n[nH]nc2F)nn1, C7H6FN7O2S

Vibrational wavenumbers, cm⁻¹: 22, 25, 34, 65, 103, 124, 150, 173, 214, 271, 291, 308, 332, 362, 388, 389, 437, 480, 520, 543, 558, 569, 592, 616, 628, 658, 696, 710, 720, 746, 789, 826, 854, 895, 903, 969, 992, 1003, 1054, 1102, 1105, 1167, 1174, 1178, 1217, 1218, 1250, 1290, 1349, 1367, 1419, 1424, 1444, 1481, 1556, 1583, 1588, 1603, 1612, 1711, 3145, 3212, 3226, 3525, 3637, 3665
Zero-point energy: 99.0 kcal/mol
Entropy at 298.15 K (vibrations below 60 cm^-1 counted as 60): 521.4 J/(mol K)
Rotational constants (GHz): 0.915, 0.195, 0.177